**Bond lengths and angles, calculated (gas phase, atoms numbered as in the SMILES, hydrogens last)**

CCc1cnccc1F

| bond | length (Å) |
| --- | --- |
| C1-C2 | 1.528 |
| C2-C3 | 1.500 |
| C3:C4 | 1.394 |
| C4:N5 | 1.334 |
| N5:C6 | 1.334 |
| C6:C7 | 1.390 |
| C7:C8 | 1.380 |
| C8-F9 | 1.341 |
| C8:C3 | 1.386 |

| angle | value (degrees) |
| --- | --- |
| C1-C2-C3 | 112.2 |
| C2-C3-C4 | 122.5 |
| C2-C3-C8 | 122.3 |
| C4-C3-C8 | 115.2 |
| C3-C4-N5 | 125.3 |
| C4-N5-C6 | 116.9 |
| N5-C6-C7 | 123.7 |
| C6-C7-C8 | 117.0 |
| C7-C8-F9 | 119.2 |
| C7-C8-C3 | 121.9 |
| F9-C8-C3 | 119.0 |

ClCc1ccc[nH]1

| bond | length (Å) |
| --- | --- |
| Cl1-C2 | 1.804 |
| C2-C3 | 1.476 |
| C3:C4 | 1.375 |
| C4:C5 | 1.421 |
| C5:C6 | 1.372 |
| C6:N7 | 1.369 |
| N7:C3 | 1.369 |

| angle | value (degrees) |
| --- | --- |
| Cl1-C2-C3 | 112.1 |
| C2-C3-C4 | 130.1 |
| C2-C3-N7 | 122.2 |
| C4-C3-N7 | 107.6 |
| C3-C4-C5 | 107.5 |
| C4-C5-C6 | 107.2 |
| C5-C6-N7 | 107.9 |
| C6-N7-C3 | 109.8 |

C[C@H]1C[C@@H](NC(=O)n2cc3cnnnc3c2Br)C[C@@H](OC(F)F)S1

| bond | length (Å) |
| --- | --- |
| C1-C2 | 1.520 |
| C2-C3 | 1.522 |
| C3-C4 | 1.521 |
| C4-N5 | 1.457 |
| N5-C6 | 1.338 |
| C6=O7 | 1.208 |
| C6-N8 | 1.451 |
| N8:C9 | 1.380 |
| C9:C10 | 1.375 |
| C10:C11 | 1.415 |
| C11:N12 | 1.303 |
| N12:N13 | 1.402 |
| N13:N14 | 1.278 |
| N14:C15 | 1.367 |
| C15:C16 | 1.379 |
| C16-Br17 | 1.858 |
| C4-C18 | 1.526 |
| C18-C19 | 1.513 |
| C19-O20 | 1.430 |
| O20-C21 | 1.352 |
| C21-F22 | 1.356 |
| C21-F23 | 1.352 |
| C19-S24 | 1.814 |
| S24-C2 | 1.816 |
| C16:N8 | 1.385 |
| C15:C10 | 1.417 |

| angle | value (degrees) |
| --- | --- |
| C1-C2-C3 | 111.6 |
| C1-C2-S24 | 107.4 |
| C3-C2-S24 | 111.7 |
| C2-C3-C4 | 112.4 |
| C3-C4-N5 | 108.8 |
| C3-C4-C18 | 113.0 |
| N5-C4-C18 | 110.3 |
| C4-N5-C6 | 120.1 |
| N5-C6-O7 | 125.3 |
| N5-C6-N8 | 116.2 |
| O7-C6-N8 | 118.5 |
| C6-N8-C9 | 117.3 |
| C6-N8-C16 | 132.8 |
| C9-N8-C16 | 109.9 |

C#CCCNC(=O)[C@H](N)C#C

| bond | length (Å) |
| --- | --- |
| C1#C2 | 1.205 |
| C2-C3 | 1.461 |
| C3-C4 | 1.530 |
| C4-N5 | 1.446 |
| N5-C6 | 1.346 |
| C6=O7 | 1.221 |
| C6-C8 | 1.542 |
| C8-N9 | 1.456 |
| C8-C10 | 1.463 |
| C10#C11 | 1.205 |

| angle | value (degrees) |
| --- | --- |
| C1-C2-C3 | 177.6 |
| C2-C3-C4 | 111.7 |
| C3-C4-N5 | 112.2 |
| C4-N5-C6 | 121.0 |
| N5-C6-O7 | 123.5 |
| N5-C6-C8 | 117.1 |
| O7-C6-C8 | 119.4 |
| C6-C8-N9 | 112.3 |
| C6-C8-C10 | 113.1 |
| N9-C8-C10 | 111.0 |
| C8-C10-C11 | 178.2 |

O=C(NCC(F)(F)F)NCC(F)(F)F

| bond | length (Å) |
| --- | --- |
| O1=C2 | 1.213 |
| C2-N3 | 1.377 |
| N3-C4 | 1.436 |
| C4-C5 | 1.512 |
| C5-F6 | 1.334 |
| C5-F7 | 1.345 |
| C5-F8 | 1.331 |
| C2-N9 | 1.377 |
| N9-C10 | 1.436 |
| C10-C11 | 1.512 |
| C11-F12 | 1.334 |
| C11-F13 | 1.345 |
| C11-F14 | 1.331 |

| angle | value (degrees) |
| --- | --- |
| O1-C2-N3 | 123.1 |
| O1-C2-N9 | 123.1 |
| N3-C2-N9 | 113.8 |
| C2-N3-C4 | 119.2 |
| N3-C4-C5 | 112.1 |
| C4-C5-F6 | 110.7 |
| C4-C5-F7 | 110.8 |
| C4-C5-F8 | 112.4 |
| F6-C5-F7 | 107.5 |
| F6-C5-F8 | 108.2 |
| F7-C5-F8 | 107.1 |
| C2-N9-C10 | 119.2 |
| N9-C10-C11 | 112.1 |
| C10-C11-F12 | 110.7 |